# Calculated conformers (gas phase, atoms numbered as in the SMILES, hydrogens last, from a machine-learned potential, ±0.1 kcal/mol)

## N#Cc1ccc(CCC=O)cc1

| conformer | shape | relative energy (kcal/mol) |
| --- | --- | --- |
| 1 | C5-C6-C7-C8 -86°; C6-C7-C8-C9 -77°; C7-C8-C9-O10 -10° | 0.00 |
| 2 | C5-C6-C7-C8 -89°; C6-C7-C8-C9 -179°; C7-C8-C9-O10 1° | 0.31 |
| 3 | C5-C6-C7-C8 -86°; C6-C7-C8-C9 -178°; C7-C8-C9-O10 -116° | 1.69 |
| 4 | C5-C6-C7-C8 105°; C6-C7-C8-C9 -64°; C7-C8-C9-O10 131° | 1.90 |
| 5 | C5-C6-C7-C8 -76°; C6-C7-C8-C9 -63°; C7-C8-C9-O10 -111° | 2.09 |

## N#Cc1ccc(CNC(=O)CS)cc1

| conformer | shape | relative energy (kcal/mol) |
| --- | --- | --- |
| 1 | C5-C6-C7-N8 -69°; C6-C7-N8-C9 92°; C7-N8-C9-O10 3°; N8-C9-C11-S12 20°; C9-C11-S12-H22 71° | 0.00 |
| 2 | C5-C6-C7-N8 -97°; C6-C7-N8-C9 -87°; C7-N8-C9-O10 -4°; N8-C9-C11-S12 13°; C9-C11-S12-H22 71° | 0.15 |
| 3 | C5-C6-C7-N8 -120°; C6-C7-N8-C9 -94°; C7-N8-C9-O10 -6°; N8-C9-C11-S12 -103°; C9-C11-S12-H22 -57° | 1.48 |
| 4 | C5-C6-C7-N8 -104°; C6-C7-N8-C9 -87°; C7-N8-C9-O10 -9°; N8-C9-C11-S12 -95°; C9-C11-S12-H22 -58° | 1.48 |